# Computed conformers (isolated molecules, atoms numbered as in the SMILES, hydrogens last, machine-learned potential, ±0.1 kcal/mol)

## C=CCC(Br)=C=O

{"conformer": "1", "shape": "C1-C2-C3-C4 -117°; C2-C3-C4-Br5 65°", "relative_energy_kcal_per_mol": 0.00}
{"conformer": "2", "shape": "C1-C2-C3-C4 -10°; C2-C3-C4-Br5 -72°", "relative_energy_kcal_per_mol": 0.21}
{"conformer": "3", "shape": "C1-C2-C3-C4 126°; C2-C3-C4-Br5 69°", "relative_energy_kcal_per_mol": 0.56}

## COC(=O)N1CCO[C@H](C=O)C1

{"conformer": "1", "shape": "C1-O2-C3-O4 -1°; O2-C3-N5-C6 170°; O8-C9-C10-O11 -163°", "relative_energy_kcal_per_mol": 0.00}
{"conformer": "2", "shape": "C1-O2-C3-O4 1°; O2-C3-N5-C6 -170°; O8-C9-C10-O11 -164°", "relative_energy_kcal_per_mol": 0.28}
{"conformer": "3", "shape": "C1-O2-C3-O4 1°; O2-C3-N5-C6 -13°; O8-C9-C10-O11 -162°", "relative_energy_kcal_per_mol": 0.43}
{"conformer": "4", "shape": "C1-O2-C3-O4 3°; O2-C3-N5-C6 -170°; O8-C9-C10-O11 -162°", "relative_energy_kcal_per_mol": 1.04}

## OC/C=C(/c1ccco1)C1CC1

{"conformer": "1", "shape": "H13-O1-C2-C3 55°; O1-C2-C3-C4 -132°; C3-C4-C5-C6 -180°; C3-C4-C10-C11 -118°", "relative_energy_kcal_per_mol": 0.00}
{"conformer": "2", "shape": "H13-O1-C2-C3 -56°; O1-C2-C3-C4 -129°; C3-C4-C5-C6 -178°; C3-C4-C10-C11 -118°", "relative_energy_kcal_per_mol": 0.94}
{"conformer": "3", "shape": "H13-O1-C2-C3 -178°; O1-C2-C3-C4 -145°; C3-C4-C5-C6 -180°; C3-C4-C10-C11 -117°", "relative_energy_kcal_per_mol": 0.94}
{"conformer": "4", "shape": "H13-O1-C2-C3 56°; O1-C2-C3-C4 -120°; C3-C4-C5-C6 -25°; C3-C4-C10-C11 129°", "relative_energy_kcal_per_mol": 1.93}
{"conformer": "5", "shape": "H13-O1-C2-C3 -168°; O1-C2-C3-C4 -108°; C3-C4-C5-C6 -26°; C3-C4-C10-C11 50°", "relative_energy_kcal_per_mol": 2.50}